Proton affinities of CS(=O)(=O)CC(=O)COO (computed, gas phase, 298.15 K, ±0.02 eV)

ion formed: atom; proton affinity (eV)
- CS(=O)(=[OH+])CC(=O)COO: O; 8.497
- CS(=O)(=O)CC(=[OH+])COO: O; 8.431